Conformers of NC(=O)[C@@]12COC[C@@H](B(O)O)[C@@H]1[C@H]2Cl (calculated, isolated molecules, atoms numbered as in the SMILES, hydrogens last, ±0.1 kcal/mol)

| conformer | shape | energy above the lowest (kcal/mol) |
| --- | --- | --- |
| 1 | H15-N1-C2-O3 -11°; N1-C2-C4-C5 46°; C7-C8-B9-O10 159°; C8-B9-O10-H22 -3°; C8-B9-O11-H23 -178° | 0.00 |
| 2 | H15-N1-C2-O3 -164°; N1-C2-C4-C5 94°; C7-C8-B9-O10 85°; C8-B9-O10-H22 4°; C8-B9-O11-H23 -5°; hydrogen bond O10-H···O3 2.05 Å | 0.44 |
| 3 | H15-N1-C2-O3 -158°; N1-C2-C4-C5 69°; C7-C8-B9-O10 154°; C8-B9-O10-H22 179°; C8-B9-O11-H23 -178° | 2.57 |